A relaxed molecule, computed positions (Å). Atoms in the order of the SMILES, hydrogens last

C=CCc1cc(-c2ccc(C(F)(F)F)cc2)n[nH]1

Positions:
C1 -0.476 2.416 -5.253
C2 0.252 1.586 -4.508
C3 -0.296 0.346 -3.866
C4 -0.275 0.434 -2.373
C5 0.018 -0.487 -1.393
C6 -0.173 0.200 -0.170
C7 0.004 -0.302 1.196
C8 -0.366 0.482 2.292
C9 -0.192 0.011 3.585
C10 0.355 -1.250 3.796
C11 0.495 -1.782 5.190
F12 1.526 -2.628 5.303
F13 -0.600 -2.457 5.577
F14 0.681 -0.805 6.085
C15 0.728 -2.041 2.716
C16 0.554 -1.565 1.424
N17 -0.552 1.460 -0.384
N18 -0.609 1.571 -1.719
H19 -0.046 3.306 -5.690
H20 -1.521 2.218 -5.454
H21 1.295 1.807 -4.318
H22 -1.316 0.175 -4.217
H23 0.294 -0.524 -4.157
H24 0.314 -1.509 -1.548
H25 -0.789 1.460 2.117
H26 -0.477 0.624 4.428
H27 1.161 -3.016 2.883
H28 0.856 -2.180 0.588
H29 -0.843 2.455 -2.134